Effects of one substituent (computed, gas phase, 298.15 K, ±2 kJ/mol):

Bond dissociation enthalpy

substituent: molecule | product | bond dissociation enthalpy (kJ/mol)
acetoxy: CC(=O)OCC(N)O | CC(=O)OC[C](N)O + [H] | 382
dimethylamino: CN(C)CC(N)O | CN(C)C[C](N)O + [H] | 388
acetamido: CC(=O)NCC(N)O | CC(=O)NC[C](N)O + [H] | 388
2-oxopropyl: CC(=O)CCC(N)O | CC(=O)CC[C](N)O + [H] | 389
dimethylphosphino: CP(C)CC(N)O | CP(C)C[C](N)O + [H] | 390
hydroxymethyl: NC(O)CCO | N[C](O)CCO + [H] | 390
carboxy: NC(O)CC(=O)O | N[C](O)CC(=O)O + [H] | 391
propargyl: C#CCCC(N)O | C#CCC[C](N)O + [H] | 392
allyl: C=CCCC(N)O | C=CCC[C](N)O + [H] | 392
H: CC(N)O | C[C](N)O + [H] | 392
carbamoyl: NC(=O)CC(N)O | N[C](O)CC(N)=O + [H] | 392
4-nitrophenyl: NC(O)Cc1ccc([N+](=O)[O-])cc1 | N[C](O)Cc1ccc([N+](=O)[O-])cc1 + [H] | 393
carboxymethyl: NC(O)CCC(=O)O | N[C](O)CCC(=O)O + [H] | 394
formyl: NC(O)CC=O | N[C](O)CC=O + [H] | 394
4-aminophenyl: Nc1ccc(CC(N)O)cc1 | N[C](O)Cc1ccc(N)cc1 + [H] | 394
benzyl: NC(O)CCc1ccccc1 | N[C](O)CCc1ccccc1 + [H] | 394
4-methoxyphenyl: COc1ccc(CC(N)O)cc1 | COc1ccc(C[C](N)O)cc1 + [H] | 394
4-pyridyl: NC(O)Cc1ccncc1 | N[C](O)Cc1ccncc1 + [H] | 394
cyclobutyl: NC(O)CC1CCC1 | N[C](O)CC1CCC1 + [H] | 395
4-methylphenyl: Cc1ccc(CC(N)O)cc1 | Cc1ccc(C[C](N)O)cc1 + [H] | 396

carbamoyl: NC(=O)c1ccc(-c2ccccc2)cc1 | NC(=O)c1[c]cc(-c2ccccc2)cc1 + [H] | 463
tert-butyl: CC(C)(C)c1ccc(-c2ccccc2)cc1 | CC(C)(C)c1[c]cc(-c2ccccc2)cc1 + [H] | 466
acetyl: CC(=O)c1ccc(-c2ccccc2)cc1 | CC(=O)c1[c]cc(-c2ccccc2)cc1 + [H] | 467
cyclopropyl: c1ccc(-c2ccc(C3CC3)cc2)cc1 | [c]1cc(-c2ccccc2)ccc1C1CC1 + [H] | 469
aminomethyl: NCc1ccc(-c2ccccc2)cc1 | NCc1[c]cc(-c2ccccc2)cc1 + [H] | 470
isopropyl: CC(C)c1ccc(-c2ccccc2)cc1 | CC(C)c1[c]cc(-c2ccccc2)cc1 + [H] | 470
methoxy: COc1ccc(-c2ccccc2)cc1 ((4-methoxyphenyl)benzene) | COc1[c]cc(-c2ccccc2)cc1 + [H] | 471
H: c1ccc(-c2ccccc2)cc1 (biphenyl) | [c]1cccc(-c2ccccc2)c1 + [H] | 471
mercapto: Sc1ccc(-c2ccccc2)cc1 | Sc1[c]cc(-c2ccccc2)cc1 + [H] | 472
vinyl: C=Cc1ccc(-c2ccccc2)cc1 | C=Cc1[c]cc(-c2ccccc2)cc1 + [H] | 472
amino: Nc1ccc(-c2ccccc2)cc1 ((4-aminophenyl)benzene) | Nc1[c]cc(-c2ccccc2)cc1 + [H] | 473
formyl: O=Cc1ccc(-c2ccccc2)cc1 | O=Cc1[c]cc(-c2ccccc2)cc1 + [H] | 474
acetamido: CC(=O)Nc1ccc(-c2ccccc2)cc1 | CC(=O)Nc1[c]cc(-c2ccccc2)cc1 + [H] | 474
acetoxy: CC(=O)Oc1ccc(-c2ccccc2)cc1 | CC(=O)Oc1[c]cc(-c2ccccc2)cc1 + [H] | 475
methoxycarbonyl: COC(=O)c1ccc(-c2ccccc2)cc1 | COC(=O)c1[c]cc(-c2ccccc2)cc1 + [H] | 475
bromo: Brc1ccc(-c2ccccc2)cc1 | Brc1[c]cc(-c2ccccc2)cc1 + [H] | 477
trifluoromethyl: FC(F)(F)c1ccc(-c2ccccc2)cc1 ((4-(trifluoromethyl)phenyl)benzene) | FC(F)(F)c1[c]cc(-c2ccccc2)cc1 + [H] | 477
methylsulfonyl: CS(=O)(=O)c1ccc(-c2ccccc2)cc1 | CS(=O)(=O)c1[c]cc(-c2ccccc2)cc1 + [H] | 478
cyano: N#Cc1ccc(-c2ccccc2)cc1 ((4-cyanophenyl)benzene) | N#Cc1[c]cc(-c2ccccc2)cc1 + [H] | 479
hydroxy: Oc1ccc(-c2ccccc2)cc1 | Oc1[c]cc(-c2ccccc2)cc1 + [H] | 480

Proton affinity

substituent: molecule | product | proton affinity (kJ/mol)
cyano: CCc1cccc(C#N)n1 | CCc1cccc(C#N)[nH+]1 | 895
fluoro: CCc1cccc(F)n1 | CCc1cccc(F)[nH+]1 | 906
trifluoromethyl: CCc1cccc(C(F)(F)F)n1 | CCc1cccc(C(F)(F)F)[nH+]1 | 909
methylsulfonyl: CCc1cccc(S(C)(=O)=O)n1 | CCc1cccc(S(C)(=O)=O)[nH+]1 | 921
chloro: CCc1cccc(Cl)n1 | CCc1cccc(Cl)[nH+]1 | 923
bromo: CCc1cccc(Br)n1 | CCc1cccc(Br)[nH+]1 | 926
hydroxy: CCc1cccc(O)n1 | CCc1cccc(O)[nH+]1 | 933
mercapto: CCc1cccc(S)n1 | CCc1cccc(S)[nH+]1 | 940
carbamoyl: CCc1cccc(C(N)=O)n1 | CCc1cccc(C(N)=O)[nH+]1 | 942
H: CCc1ccccn1 (2-ethylpyridine) | CCc1cccc[nH+]1 | 951
ethynyl: C#Cc1cccc(CC)n1 | C#Cc1cccc(CC)[nH+]1 | 953
vinyl: C=Cc1cccc(CC)n1 | C=Cc1cccc(CC)[nH+]1 | 960
methoxycarbonyl: CCc1cccc(C(=O)OC)n1 | CCc1cccc(C(=O)OC)[nH+]1 | 964
ethyl: CCc1cccc(CC)n1 | CCc1cccc(CC)[nH+]1 | 970
isopropyl: CCc1cccc(C(C)C)n1 | CCc1cccc(C(C)C)[nH+]1 | 972
phenyl: CCc1cccc(-c2ccccc2)n1 | CCc1cccc(-c2ccccc2)[nH+]1 | 974
tert-butyl: CCc1cccc(C(C)(C)C)n1 | CCc1cccc(C(C)(C)C)[nH+]1 | 977
acetamido: CCc1cccc(NC(C)=O)n1 | CCc1cccc(NC(C)=O)[nH+]1 | 977
benzyl: CCc1cccc(Cc2ccccc2)n1 | CCc1cccc(Cc2ccccc2)[nH+]1 | 989
aminomethyl: CCc1cccc(CN)n1 | CCc1cccc(CN)[nH+]1 | 995